# Computed proton affinities (gas phase, 298.15 K, from a machine-learned potential, ±0.5 kcal/mol)

## C(#Cc1nccnn1)C=Cc1ncccn1

ion formed: atom | proton affinity (kcal/mol)
C(#Cc1nccnn1)C=Cc1nccc[nH+]1: N | 229.3
C(#Cc1nccn[nH+]1)C=Cc1ncccn1: N | 224.0
C(#Cc1ncc[nH+]n1)C=Cc1ncccn1: N | 213.2
C(#Cc1nncc[nH+]1)C=Cc1ncccn1: N | 212.8

## COC(=O)c1cccc(C=CCC(=O)O)c1

COC(=[OH+])c1cccc(C=CCC(=O)O)c1: O | 213.7
C[OH+]C(=O)c1cccc(C=CCC(=O)O)c1: O | 200.2

## NC(Br)C(=O)NC[N+](=O)[O-]

[NH3+]C(Br)C(=O)NC[N+](=O)[O-]: N | 203.5
NC(Br)C(=[OH+])NC[N+](=O)[O-]: O | 200.8

## CC(=O)OCC#CCC(F)(F)F

CC(=[OH+])OCC#CCC(F)(F)F: O | 196.8

## CC(=O)OC1CC(N)CCC1=O

CC(=O)OC1CC([NH3+])CCC1=O: N | 216.0
CC(=O)OC1CC(N)CCC1=[OH+]: O | 206.4